# Reaction energies (computed, gas phase, 298.15 K, ±0.03 eV)

{"reaction": "CC(=O)C1CCCC1S + methylamine (CN) -> CN=C(C)C1CCCC1S + water (O)", "type": "imine formation with methylamine", "heat_of_reaction_ev": 0.031, "delta_g_ev": 0.103}